Calculated conformers (isolated molecules, atoms numbered as in the SMILES, hydrogens last, machine-learned potential, ±0.1 kcal/mol):

c1cc2c[nH]cc2nc1CO[C@H]1NCC[C@H]2S[C@H]3CCCC[C@H]3[C@@H]21:

conformer: shape, ΔE (kcal/mol)
1: N8-C9-C10-O11 -162°; C9-C10-O11-C12 160°; C10-O11-C12-N13 69°; O11 on C12 equatorial; S17 on C16 equatorial; C23 on C24 equatorial; S17 on C18 equatorial; C24 on C23 axial, 0.00
2: N8-C9-C10-O11 -150°; C9-C10-O11-C12 158°; C10-O11-C12-N13 71°; O11 on C12 equatorial; S17 on C16 equatorial; C23 on C24 equatorial; S17 on C18 equatorial; C24 on C23 axial, 0.04
3: N8-C9-C10-O11 -142°; C9-C10-O11-C12 167°; C10-O11-C12-N13 73°; O11 on C12 equatorial; S17 on C16 equatorial; C23 on C24 equatorial; S17 on C18 equatorial; C24 on C23 axial, 0.16
4: N8-C9-C10-O11 -133°; C9-C10-O11-C12 74°; C10-O11-C12-N13 76°, 1.31
5: N8-C9-C10-O11 1°; C9-C10-O11-C12 77°; C10-O11-C12-N13 76°; O11 on C12 equatorial; S17 on C16 equatorial; C23 on C24 equatorial; S17 on C18 axial; C24 on C23 equatorial, 1.41

c1cc2c[nH]cc2nc1CO[C@H]1NCC[C@H]2S[C@H]3CCCC[C@@H]3[C@@H]21:

1: N8-C9-C10-O11 -93°; C9-C10-O11-C12 84°; C10-O11-C12-N13 77°, 0.00
2: N8-C9-C10-O11 -138°; C9-C10-O11-C12 -177°; C10-O11-C12-N13 73°, 1.48
3: N8-C9-C10-O11 -130°; C9-C10-O11-C12 -174°; C10-O11-C12-N13 76°, 1.52
4: N8-C9-C10-O11 -180°; C9-C10-O11-C12 171°; C10-O11-C12-N13 70°, 1.54
5: N8-C9-C10-O11 -141°; C9-C10-O11-C12 166°; C10-O11-C12-N13 70°, 1.59

CC(C)N[C@H](CF)C(=O)O:

1: C1-C2-N4-C5 73°; C2-N4-C5-C6 -150°; N4-C5-C6-F7 62°; N4-C5-C8-O9 -168°; C5-C8-O10-H22 -2°; hydrogen bond O10-H···N4 1.89 Å, 0.00
2: C1-C2-N4-C5 162°; C2-N4-C5-C6 -90°; N4-C5-C6-F7 -52°; N4-C5-C8-O9 170°; C5-C8-O10-H22 3°; hydrogen bond O10-H···N4 1.90 Å, 0.10
3: C1-C2-N4-C5 -171°; C2-N4-C5-C6 37°; N4-C5-C6-F7 58°; N4-C5-C8-O9 157°; C5-C8-O10-H22 8°; hydrogen bond O10-H···N4 1.96 Å, 0.85
4: C1-C2-N4-C5 79°; C2-N4-C5-C6 -170°; N4-C5-C6-F7 -62°; N4-C5-C8-O9 -163°; C5-C8-O10-H22 177°, 1.61
5: C1-C2-N4-C5 -161°; C2-N4-C5-C6 -166°; N4-C5-C6-F7 71°; N4-C5-C8-O9 23°; C5-C8-O10-H22 -178°, 2.46

OCC1CCN(Br)CC1:

1: H10-O1-C2-C3 -179°; O1-C2-C3-C4 62°; C2 on C3 equatorial; Br7 on N6 axial, 0.00
2: H10-O1-C2-C3 179°; O1-C2-C3-C4 -60°; C2 on C3 axial; Br7 on N6 equatorial, 0.24
3: H10-O1-C2-C3 -72°; O1-C2-C3-C4 63°; C2 on C3 equatorial; Br7 on N6 axial, 0.26
4: H10-O1-C2-C3 -68°; O1-C2-C3-C4 -59°; C2 on C3 equatorial; Br7 on N6 axial, 0.69
5: H10-O1-C2-C3 180°; O1-C2-C3-C4 -62°; C2 on C3 equatorial; Br7 on N6 axial, 0.69

CC(=O)Oc1nc(C(=O)O)cs1:

1: C1-C2-O4-C5 176°; C2-O4-C5-N6 -86°; N6-C7-C8-O9 -180°; C7-C8-O10-H16 0°; hydrogen bond O10-H···N6 2.09 Å, 0.00
2: C1-C2-O4-C5 -176°; C2-O4-C5-N6 87°; N6-C7-C8-O9 179°; C7-C8-O10-H16 180°, 1.30
3: C1-C2-O4-C5 -174°; C2-O4-C5-N6 88°; N6-C7-C8-O9 1°; C7-C8-O10-H16 -180°, 1.87
4: C1-C2-O4-C5 -180°; C2-O4-C5-N6 -2°; N6-C7-C8-O9 -180°; C7-C8-O10-H16 0°; hydrogen bond O10-H···N6 2.07 Å, 2.53
5: C1-C2-O4-C5 -12°; C2-O4-C5-N6 -62°; N6-C7-C8-O9 178°; C7-C8-O10-H16 -1°; hydrogen bond O10-H···N6 2.10 Å, 3.40

O=C(O)CC(=O)NCB(O)O:

1: O1-C2-O3-H12 0°; O1-C2-C4-C5 -7°; C2-C4-C5-O6 -177°; C4-C5-N7-C8 174°; C5-N7-C8-B9 64°; hydrogen bond N7-H···O1 1.92 Å; hydrogen bond O10-H···O6 1.79 Å, 0.00
2: O1-C2-O3-H12 175°; O1-C2-C4-C5 -149°; C2-C4-C5-O6 -43°; C4-C5-N7-C8 -177°; C5-N7-C8-B9 -66°; hydrogen bond O3-H···O6 1.75 Å; hydrogen bond O11-H···O6 1.85 Å, 1.34
3: O1-C2-O3-H12 2°; O1-C2-C4-C5 -145°; C2-C4-C5-O6 74°; C4-C5-N7-C8 172°; C5-N7-C8-B9 -68°, 4.87
4: O1-C2-O3-H12 0°; O1-C2-C4-C5 -26°; C2-C4-C5-O6 -103°; C4-C5-N7-C8 -165°; C5-N7-C8-B9 95°; hydrogen bond O11-H···O1 1.98 Å, 5.49